# Enthalpies of isomers, computed (gas phase, 298.15 K)

## C5H7NO (±0.7 kJ/mol)

| isomer | enthalpy above the lowest of these (kJ/mol) |
| --- | --- |
| C/C=C/OCC#N | 0 |
| C/C=C\OCC#N | 4 |

## C10H11FOS (±2 kJ/mol)

| isomer | enthalpy above the lowest of these (kJ/mol) |
| --- | --- |
| C[S@@](=O)[C@H]1C[C@@H]1c1ccc(F)cc1 | 86 |
| C[S@@](=O)/C=C/Cc1ccc(F)cc1 | 65 |
| C[S@@](=O)C/C=C/c1ccc(F)cc1 | 52 |
| OCCC(=S)Cc1ccc(F)cc1 | 0 |
| C=C[C@@H](c1ccc(F)cc1)[S@](C)=O | 65 |

## C9H17NO2S (±1 kJ/mol)

| isomer | enthalpy above the lowest of these (kJ/mol) |
| --- | --- |
| CN[C@@H]1C[C@@H](SC)CC[C@@H]1C(=O)O | 8 |
| CN[C@@H]1C[C@H](SC)CC[C@H]1C(=O)O | 8 |
| CN[C@@H]1C[C@@H](SC)CC[C@H]1C(=O)O | 13 |
| CN[C@@H]1C[C@H](SC)CC[C@@H]1C(=O)O | 0 |

## C16H22O (±1.1 kJ/mol)

| isomer | enthalpy above the lowest of these (kJ/mol) |
| --- | --- |
| C=CO[C@@H](/C=C/Cc1ccccc1)C(C)(C)C | 0 |
| C=CO[C@@H](/C=C\Cc1ccccc1)C(C)(C)C | 6 |